# Conformers of NC[C@@H](O)[C@@H](O)COC(F)(F)F (computed, isolated molecules, atoms numbered as in the SMILES, hydrogens last, ±0.4 kJ/mol)

conformer: shape | ΔE (kJ/mol)
1: H13-N1-C2-C3 -161°; N1-C2-C3-O4 49°; C2-C3-O4-H18 -34°; C2-C3-C5-O6 -66°; C3-C5-O6-H20 -44°; hydrogen bond O4-H···N1 2.08 Å; hydrogen bond O6-H···O4 2.15 Å | 0.00
2: H13-N1-C2-C3 -162°; N1-C2-C3-O4 53°; C2-C3-O4-H18 -37°; C2-C3-C5-O6 59°; C3-C5-O6-H20 77°; hydrogen bond O4-H···N1 2.13 Å | 0.93
3: H13-N1-C2-C3 -94°; N1-C2-C3-O4 -40°; C2-C3-O4-H18 28°; C2-C3-C5-O6 -175°; C3-C5-O6-H20 38°; hydrogen bond N1-H···O8 2.24 Å; hydrogen bond O4-H···N1 2.01 Å; hydrogen bond O6-H···O4 2.11 Å | 1.44
4: H13-N1-C2-C3 177°; N1-C2-C3-O4 -53°; C2-C3-O4-H18 174°; C2-C3-C5-O6 -180°; C3-C5-O6-H20 170°; hydrogen bond O4-H···O6 2.22 Å; hydrogen bond O6-H···O8 2.19 Å | 4.20
5: H13-N1-C2-C3 -160°; N1-C2-C3-O4 49°; C2-C3-O4-H18 -33°; C2-C3-C5-O6 -64°; C3-C5-O6-H20 -49°; hydrogen bond O4-H···N1 2.08 Å; hydrogen bond O6-H···O4 2.22 Å | 4.94